# Computed proton affinities of CC(=O)OC(C)(C)CCc1ccccc1 (gas phase, 298.15 K, ±0.6 kcal/mol)

ion formed,atom,proton affinity (kcal/mol)
CC(=[OH+])OC(C)(C)CCc1ccccc1,O,209.4
CC(=O)[OH+]C(C)(C)CCc1ccccc1,O,197.3